Conformers (calculated, isolated molecules, atoms numbered as in the SMILES, hydrogens last, ±0.1 kcal/mol)

**C=Cc1cccc(NCCCc2nncs2)c1[N+](=O)[O-]**

conformer	shape	energy above the lowest (kcal/mol)
1	C1-C2-C3-C4 -30°; C6-C7-N8-C9 -13°; C7-N8-C9-C10 -71°; N8-C9-C10-C11 -50°; C9-C10-C11-C12 -57°; hydrogen bond N8-H···O19 2.04 Å	0.00
2	C1-C2-C3-C4 -32°; C6-C7-N8-C9 0°; C7-N8-C9-C10 168°; N8-C9-C10-C11 -61°; C9-C10-C11-C12 81°; hydrogen bond N8-H···O19 1.99 Å	0.03
3	C1-C2-C3-C4 -37°; C6-C7-N8-C9 18°; C7-N8-C9-C10 160°; N8-C9-C10-C11 -58°; C9-C10-C11-C12 -51°; hydrogen bond N8-H···O20 1.96 Å	0.64
4	C1-C2-C3-C4 -33°; C6-C7-N8-C9 -8°; C7-N8-C9-C10 -179°; N8-C9-C10-C11 179°; C9-C10-C11-C12 61°; hydrogen bond N8-H···O19 1.95 Å	0.65

**CC(=O)c1nc(-c2ccccc2)co1**

conformer	shape	energy above the lowest (kcal/mol)
1	C1-C2-C4-N5 1°; N5-C6-C7-C8 -180°	0.00
2	C1-C2-C4-N5 -180°; N5-C6-C7-C8 180°	2.31

**CNc1cccc(S)c1**

conformer	shape	energy above the lowest (kcal/mol)
1	C1-N2-C3-C4 -165°; C6-C7-S8-H17 0°	0.00
2	C1-N2-C3-C4 -17°; C6-C7-S8-H17 4°	0.12
3	C1-N2-C3-C4 -165°; C6-C7-S8-H17 -178°	0.15
4	C1-N2-C3-C4 17°; C6-C7-S8-H17 178°	0.26

**OB(O)[C@H]1C=CCC[C@H]1c1ccc(Cl)cc1**

conformer	shape	energy above the lowest (kcal/mol)
1	H17-O1-B2-O3 -1°; O1-B2-O3-H18 -174°; O1-B2-C4-C5 143°; C8-C9-C10-C11 -149°	0.00
2	H17-O1-B2-O3 1°; O1-B2-O3-H18 -175°; O1-B2-C4-C5 -43°; C8-C9-C10-C11 -156°	0.72
3	H17-O1-B2-O3 -4°; O1-B2-O3-H18 1°; O1-B2-C4-C5 -176°; C8-C9-C10-C11 94°	2.79